Enthalpies of isomers (computed, gas phase, 298.15 K):

C9H14FN (±2 kJ/mol)

{"isomer": "C=C[C@@H](CF)N/C=C\\C1CC1", "relative_enthalpy_kj_per_mol": 235.1}
{"isomer": "C=C[C@@H](N/C=C\\F)C1CCC1", "relative_enthalpy_kj_per_mol": 232.1}
{"isomer": "C=CC/C=C\\N[C@@H](C=C)CF", "relative_enthalpy_kj_per_mol": 209.9}
{"isomer": "C=C[C@@H](F)N/C=C/C1CCC1", "relative_enthalpy_kj_per_mol": 199.9}
{"isomer": "C=C[C@@H](N/C=C/CF)C(=C)C", "relative_enthalpy_kj_per_mol": 197.1}
{"isomer": "CN(C)[C@H]1C=C[C@H](CF)C=C1", "relative_enthalpy_kj_per_mol": 157.8}
{"isomer": "CC(C)(C)c1ccc(CF)[nH]1", "relative_enthalpy_kj_per_mol": 11.8}
{"isomer": "N#CC[C@H]1CC[C@H](CF)CC1", "relative_enthalpy_kj_per_mol": 0.0}

C11H16N4OS (±1.1 kJ/mol)

{"isomer": "CC(=O)N1[C@@H](N)CCN[C@@H]1/N=C\\c1ccsc1", "relative_enthalpy_kj_per_mol": 27.7}
{"isomer": "CC(=O)N1[C@H](/N=C\\c2ccsc2)NCC[C@@H]1N", "relative_enthalpy_kj_per_mol": 16.8}
{"isomer": "CC(=O)N1[C@@H](N)CCN[C@@H]1/N=C/c1ccsc1", "relative_enthalpy_kj_per_mol": 4.8}
{"isomer": "CC(=O)N1[C@H](/N=C/c2ccsc2)NCC[C@@H]1N", "relative_enthalpy_kj_per_mol": 0.0}

C8H11ClFN3 (±2 kJ/mol)

{"isomer": "C[C@@H](CCl)n1cc(N)c(/C=C\\F)n1", "relative_enthalpy_kj_per_mol": 93.0}
{"isomer": "CN[C@@H](F)[C@H](C)c1ncncc1Cl", "relative_enthalpy_kj_per_mol": 0.0}

C4H4BrF2NO (±0.8 kJ/mol)

{"isomer": "O=C(CC(F)F)/N=C/Br", "relative_enthalpy_kj_per_mol": 7.1}
{"isomer": "O=C(CC(F)F)/N=C\\Br", "relative_enthalpy_kj_per_mol": 0.0}

C10H11FO2S (±3 kJ/mol)

{"isomer": "C[S@@](=O)[C@@H](O)/C=C/c1ccc(F)cc1", "relative_enthalpy_kj_per_mol": 126.5}
{"isomer": "C[S@@](=O)CC(=O)Cc1ccc(F)cc1", "relative_enthalpy_kj_per_mol": 82.7}
{"isomer": "COCSC(=O)Cc1ccc(F)cc1", "relative_enthalpy_kj_per_mol": 55.0}
{"isomer": "CSCC(=O)OCc1ccc(F)cc1", "relative_enthalpy_kj_per_mol": 0.0}

C10H12O2S (±1 kJ/mol)

{"isomer": "CCC(=O)/C=C\\[C@@H](O)c1cccs1", "relative_enthalpy_kj_per_mol": 3.8}
{"isomer": "CCC(=O)/C=C/[C@@H](O)c1cccs1", "relative_enthalpy_kj_per_mol": 0.0}